# Calculated effects of one substituent (isolated molecules, 298.15 K, ±2 kJ/mol)

## Bond dissociation enthalpy

substituent       molecule                            product                                     bond dissociation enthalpy (kJ/mol)
isopropyl         CC(C)c1ccc(S(C)(=O)=O)[nH]1         CC(C)c1c[c]c(S(C)(=O)=O)[nH]1 + [H]         503.6
tert-butyl        CC(C)(C)c1ccc(S(C)(=O)=O)[nH]1      CC(C)(C)c1c[c]c(S(C)(=O)=O)[nH]1 + [H]      503.6
ethyl             CCc1ccc(S(C)(=O)=O)[nH]1            CCc1c[c]c(S(C)(=O)=O)[nH]1 + [H]            503.7
aminomethyl       CS(=O)(=O)c1ccc(CN)[nH]1            CS(=O)(=O)c1[c]cc(CN)[nH]1 + [H]            503.8
phenyl            CS(=O)(=O)c1ccc(-c2ccccc2)[nH]1     CS(=O)(=O)c1[c]cc(-c2ccccc2)[nH]1 + [H]     504.4
hydroxymethyl     CS(=O)(=O)c1ccc(CO)[nH]1            CS(=O)(=O)c1[c]cc(CO)[nH]1 + [H]            504.5
dihydroxyboryl    CS(=O)(=O)c1ccc(B(O)O)[nH]1         CS(=O)(=O)c1[c]cc(B(O)O)[nH]1 + [H]         504.5
H                 CS(=O)(=O)c1ccc[nH]1                CS(=O)(=O)c1[c]cc[nH]1 + [H]                504.6
vinyl             C=Cc1ccc(S(C)(=O)=O)[nH]1           C=Cc1c[c]c(S(C)(=O)=O)[nH]1 + [H]           505.0
methoxycarbonyl   COC(=O)c1ccc(S(C)(=O)=O)[nH]1       COC(=O)c1c[c]c(S(C)(=O)=O)[nH]1 + [H]       505.3
acetoxy           CC(=O)Oc1ccc(S(C)(=O)=O)[nH]1       CC(=O)Oc1c[c]c(S(C)(=O)=O)[nH]1 + [H]       505.6
carboxy           CS(=O)(=O)c1ccc(C(=O)O)[nH]1        CS(=O)(=O)c1[c]cc(C(=O)O)[nH]1 + [H]        505.8
trifluoromethoxy  CS(=O)(=O)c1ccc(OC(F)(F)F)[nH]1     CS(=O)(=O)c1[c]cc(OC(F)(F)F)[nH]1 + [H]     506.0
nitro             CS(=O)(=O)c1ccc([N+](=O)[O-])[nH]1  CS(=O)(=O)c1[c]cc([N+](=O)[O-])[nH]1 + [H]  507.0
trifluoromethyl   CS(=O)(=O)c1ccc(C(F)(F)F)[nH]1      CS(=O)(=O)c1[c]cc(C(F)(F)F)[nH]1 + [H]      507.2

## Deprotonation enthalpy

substituent      molecule                             product                                  deprotonation enthalpy (kJ/mol)
carboxy          CS(=O)(=O)C1CC(=O)N(C(=O)O)C1        CS(=O)(=O)C1[CH-]C(=O)N(C(=O)O)C1        1380.7
nitro            CS(=O)(=O)C1CC(=O)N([N+](=O)[O-])C1  CS(=O)(=O)C1[CH-]C(=O)N([N+](=O)[O-])C1  1390.5
cyano            CS(=O)(=O)C1CC(=O)N(C#N)C1           CS(=O)(=O)C1[CH-]C(=O)N(C#N)C1           1399.7
methylsulfonyl   CS(=O)(=O)C1CC(=O)N(S(C)(=O)=O)C1    CS(=O)(=O)C1[CH-]C(=O)N(S(C)(=O)=O)C1    1409.5
formyl           CS(=O)(=O)C1CC(=O)N(C=O)C1           CS(=O)(=O)C1[CH-]C(=O)N(C=O)C1           1409.8
fluoro           CS(=O)(=O)C1CC(=O)N(F)C1             CS(=O)(=O)C1[CH-]C(=O)N(F)C1             1418.6
carbamoyl        CS(=O)(=O)C1CC(=O)N(C(N)=O)C1        CS(=O)(=O)C1[CH-]C(=O)N(C(N)=O)C1        1420.3
trifluoromethyl  CS(=O)(=O)C1CC(=O)N(C(F)(F)F)C1      CS(=O)(=O)C1[CH-]C(=O)N(C(F)(F)F)C1      1420.8
acetyl           CC(=O)N1CC(S(C)(=O)=O)CC1=O          CC(=O)N1CC(S(C)(=O)=O)[CH-]C1=O          1421.8
acetoxy          CC(=O)ON1CC(S(C)(=O)=O)CC1=O         CC(=O)ON1CC(S(C)(=O)=O)[CH-]C1=O         1423.7
chloro           CS(=O)(=O)C1CC(=O)N(Cl)C1            CS(=O)(=O)C1[CH-]C(=O)N(Cl)C1            1433.2
bromo            CS(=O)(=O)C1CC(=O)N(Br)C1            CS(=O)(=O)C1[CH-]C(=O)N(Br)C1            1434.2
hydroxy          CS(=O)(=O)C1CC(=O)N(O)C1             CS(=O)(=O)C1[CH-]C(=O)N(O)C1             1434.9
methoxycarbonyl  COC(=O)N1CC(S(C)(=O)=O)CC1=O         COC(=O)N1CC(S(C)(=O)=O)[CH-]C1=O         1435.6
ethynyl          C#CN1CC(S(C)(=O)=O)CC1=O             C#CN1CC(S(C)(=O)=O)[CH-]C1=O             1441.9
acetamido        CC(=O)NN1CC(S(C)(=O)=O)CC1=O         CC(=O)NN1CC(S(C)(=O)=O)[CH-]C1=O         1442.9
methoxy          CON1CC(S(C)(=O)=O)CC1=O              CON1CC(S(C)(=O)=O)[CH-]C1=O              1447.8
mercapto         CS(=O)(=O)C1CC(=O)N(S)C1             CS(=O)(=O)C1[CH-]C(=O)N(S)C1             1450.7
hydroxymethyl    CS(=O)(=O)C1CC(=O)N(CO)C1            CS(=O)(=O)C1[CH-]C(=O)N(CO)C1            1450.9
phenyl           CS(=O)(=O)C1CC(=O)N(c2ccccc2)C1      CS(=O)(=O)C1[CH-]C(=O)N(c2ccccc2)C1      1451.3
vinyl            C=CN1CC(S(C)(=O)=O)CC1=O             C=CN1CC(S(C)(=O)=O)[CH-]C1=O             1452.5
methylthio       CSN1CC(S(C)(=O)=O)CC1=O              CSN1CC(S(C)(=O)=O)[CH-]C1=O              1453.4
aminomethyl      CS(=O)(=O)C1CC(=O)N(CN)C1            CS(=O)(=O)C1[CH-]C(=O)N(CN)C1            1465.2
dimethylamino    CN(C)N1CC(S(C)(=O)=O)CC1=O           CN(C)N1CC(S(C)(=O)=O)[CH-]C1=O           1467.7
benzyl           CS(=O)(=O)C1CC(=O)N(Cc2ccccc2)C1     CS(=O)(=O)C1[CH-]C(=O)N(Cc2ccccc2)C1     1474.7
cyclopropyl      CS(=O)(=O)C1CC(=O)N(C2CC2)C1         CS(=O)(=O)C1[CH-]C(=O)N(C2CC2)C1         1475.9
amino            CS(=O)(=O)C1CC(=O)N(N)C1             CS(=O)(=O)C1[CH-]C(=O)N(N)C1             1476.0
H                CS(=O)(=O)C1CNC(=O)C1                CS(=O)(=O)C1[CH-]C(=O)NC1                1478.3
tert-butyl       CC(C)(C)N1CC(S(C)(=O)=O)CC1=O        CC(C)(C)N1CC(S(C)(=O)=O)[CH-]C1=O        1478.6
ethyl            CCN1CC(S(C)(=O)=O)CC1=O              CCN1CC(S(C)(=O)=O)[CH-]C1=O              1479.7
methyl           CN1CC(S(C)(=O)=O)CC1=O               CN1CC(S(C)(=O)=O)[CH-]C1=O               1480.5
isopropyl        CC(C)N1CC(S(C)(=O)=O)CC1=O           CC(C)N1CC(S(C)(=O)=O)[CH-]C1=O           1482.2

## Proton affinity

substituent      molecule                              product                                   proton affinity (kJ/mol)
nitro            CC(=O)Nc1cccc(NC(=O)C[N+](=O)[O-])c1  CC(=O)Nc1cccc(NC(=[OH+])C[N+](=O)[O-])c1  863.0
cyano            CC(=O)Nc1cccc(NC(=O)CC#N)c1           CC(=O)Nc1cccc(NC(=[OH+])CC#N)c1           866.9
trifluoromethyl  CC(=O)Nc1cccc(NC(=O)CC(F)(F)F)c1      CC(=O)Nc1cccc(NC(=[OH+])CC(F)(F)F)c1      882.7
methylsulfonyl   CC(=O)Nc1cccc(NC(=O)CS(C)(=O)=O)c1    CC(=O)Nc1cccc(NC(=[OH+])CS(C)(=O)=O)c1    888.1
chloro           CC(=O)Nc1cccc(NC(=O)CCl)c1            CC(=O)Nc1cccc(NC(=[OH+])CCl)c1            888.7
bromo            CC(=O)Nc1cccc(NC(=O)CBr)c1            CC(=O)Nc1cccc(NC(=[OH+])CBr)c1            891.9
mercapto         CC(=O)Nc1cccc(NC(=O)CS)c1             CC(=O)Nc1cccc(NC(=[OH+])CS)c1             897.1
hydroxy          CC(=O)Nc1cccc(NC(=O)CO)c1             CC(=O)Nc1cccc(NC(=[OH+])CO)c1             898.3
ethynyl          C#CCC(=O)Nc1cccc(NC(C)=O)c1           C#CCC(=[OH+])Nc1cccc(NC(C)=O)c1           904.7
fluoro           CC(=O)Nc1cccc(NC(=O)CF)c1             CC(=O)Nc1cccc(NC(=[OH+])CF)c1             904.8
H                CC(=O)Nc1cccc(NC(C)=O)c1              CC(=O)Nc1cccc(NC(C)=[OH+])c1              908.2
carboxy          CC(=O)Nc1cccc(NC(=O)CC(=O)O)c1        CC(=O)Nc1cccc(NC(=[OH+])CC(=O)O)c1        909.2
acetoxy          CC(=O)Nc1cccc(NC(=O)COC(C)=O)c1       CC(=O)Nc1cccc(NC(=[OH+])COC(C)=O)c1       913.8
methyl           CCC(=O)Nc1cccc(NC(C)=O)c1             CCC(=[OH+])Nc1cccc(NC(C)=O)c1             914.1
methylthio       CSCC(=O)Nc1cccc(NC(C)=O)c1            CSCC(=[OH+])Nc1cccc(NC(C)=O)c1            915.1
methoxycarbonyl  COC(=O)CC(=O)Nc1cccc(NC(C)=O)c1       COC(=O)CC(=[OH+])Nc1cccc(NC(C)=O)c1       917.1
methoxy          COCC(=O)Nc1cccc(NC(C)=O)c1            COCC(=[OH+])Nc1cccc(NC(C)=O)c1            919.3
formyl           CC(=O)Nc1cccc(NC(=O)CC=O)c1           CC(=O)Nc1cccc(NC(=[OH+])CC=O)c1           919.8
vinyl            C=CCC(=O)Nc1cccc(NC(C)=O)c1           C=CCC(=[OH+])Nc1cccc(NC(C)=O)c1           920.1
cyclopropyl      CC(=O)Nc1cccc(NC(=O)CC2CC2)c1         CC(=O)Nc1cccc(NC(=[OH+])CC2CC2)c1         925.3
amino            CC(=O)Nc1cccc(NC(=O)CN)c1             CC(=O)Nc1cccc(NC(=[OH+])CN)c1             927.2
hydroxymethyl    CC(=O)Nc1cccc(NC(=O)CCO)c1            CC(=O)Nc1cccc(NC(=[OH+])CCO)c1            929.0
ethyl            CCCC(=O)Nc1cccc(NC(C)=O)c1            CCCC(=[OH+])Nc1cccc(NC(C)=O)c1            932.9
acetamido        CC(=O)NCC(=O)Nc1cccc(NC(C)=O)c1       CC(=O)NCC(=[OH+])Nc1cccc(NC(C)=O)c1       934.9
isopropyl        CC(=O)Nc1cccc(NC(=O)CC(C)C)c1         CC(=O)Nc1cccc(NC(=[OH+])CC(C)C)c1         935.6
tert-butyl       CC(=O)Nc1cccc(NC(=O)CC(C)(C)C)c1      CC(=O)Nc1cccc(NC(=[OH+])CC(C)(C)C)c1      937.1
acetyl           CC(=O)CC(=O)Nc1cccc(NC(C)=O)c1        CC(=O)CC(=[OH+])Nc1cccc(NC(C)=O)c1        937.3
carbamoyl        CC(=O)Nc1cccc(NC(=O)CC(N)=O)c1        CC(=O)Nc1cccc(NC(=[OH+])CC(N)=O)c1        937.6
dimethylamino    CC(=O)Nc1cccc(NC(=O)CN(C)C)c1         CC(=O)Nc1cccc(NC(=[OH+])CN(C)C)c1         942.3
aminomethyl      CC(=O)Nc1cccc(NC(=O)CCN)c1            CC(=O)Nc1cccc(NC(=[OH+])CCN)c1            960.2